**Proton affinities, computed (gas phase, 298.15 K, ±0.5 kcal/mol)**

**COCC(Cl)CCCl**

ion formed: atom, proton affinity (kcal/mol)
C[OH+]CC(Cl)CCCl: O, 195.8

**COCC(Cl)CCc1cccs1**

C[OH+]CC(Cl)CCc1cccs1: O, 200.8

**COCCCC(Cl)CC#N**

C[OH+]CCCC(Cl)CC#N: O, 203.5
COCCCC(Cl)CC#[NH+]: N, 195.1

**COCCCC(Cl)OC(C)=O**

C[OH+]CCCC(Cl)OC(C)=O: O, 208.1
COCCCC(Cl)OC(C)=[OH+]: O, 198.6